Calculated vibrations (isolated molecules, harmonic)

NS(=O)(=O)[C@@H]1CC[C@H]2COCCC[C@@]2(C(F)(F)F)N1, C10H17F3N2O3S:

Vibrational wavenumbers, cm⁻¹: 51, 60, 68, 96, 104, 135, 181, 186, 199, 217, 233, 265, 284, 297, 316, 321, 339, 369, 396, 429, 447, 452, 464, 476, 522, 548, 553, 573, 579, 608, 636, 670, 697, 744, 790, 815, 852, 856, 874, 890, 917, 932, 942, 971, 1013, 1028, 1051, 1068, 1088, 1089, 1119, 1126, 1151, 1165, 1174, 1186, 1198, 1210, 1218, 1220, 1246, 1278, 1299, 1306, 1309, 1328, 1332, 1351, 1354, 1380, 1386, 1392, 1397, 1412, 1418, 1421, 1432, 1482, 1490, 1504, 1510, 1512, 1519, 1528, 1596, 2982, 3032, 3033, 3040, 3043, 3046, 3051, 3056, 3090, 3092, 3095, 3105, 3115, 3118, 3496, 3532, 3652
Zero-point energy: 183.3 kcal/mol
Entropy at 298.15 K (vibrations below 60 cm^-1 counted as 60): 551.6 J/(mol K)
Rotational constants (GHz): 0.617, 0.244, 0.215

NS(=O)(=O)[C@@H]1CC[C@H]2COCCC[C@]2(C(F)(F)F)N1, C10H17F3N2O3S:

Vibrational wavenumbers, cm⁻¹: 43, 59, 72, 92, 120, 133, 180, 190, 208, 219, 242, 254, 274, 299, 320, 330, 349, 362, 371, 395, 440, 450, 481, 490, 494, 542, 545, 566, 581, 601, 613, 626, 676, 749, 795, 803, 830, 868, 883, 906, 918, 944, 947, 985, 1003, 1022, 1048, 1084, 1089, 1106, 1126, 1144, 1157, 1164, 1170, 1177, 1190, 1194, 1209, 1243, 1245, 1266, 1281, 1299, 1309, 1329, 1343, 1348, 1361, 1367, 1388, 1394, 1401, 1405, 1412, 1421, 1428, 1479, 1496, 1504, 1507, 1515, 1517, 1524, 1588, 2983, 3003, 3013, 3046, 3051, 3052, 3058, 3063, 3086, 3106, 3111, 3113, 3122, 3125, 3521, 3546, 3663
Zero-point energy: 183.2 kcal/mol
Entropy at 298.15 K (vibrations below 60 cm^-1 counted as 60): 551.2 J/(mol K)
Rotational constants (GHz): 0.591, 0.250, 0.230

CC(=O)CCC(C)=S, C6H10OS:

Vibrational wavenumbers, cm⁻¹: 35, 60, 80, 136, 143, 236, 268, 327, 387, 408, 471, 504, 610, 682, 756, 841, 909, 945, 981, 1026, 1035, 1091, 1169, 1195, 1216, 1260, 1311, 1375, 1392, 1399, 1414, 1442, 1454, 1474, 1485, 1487, 1488, 1776, 3026, 3031, 3039, 3042, 3073, 3094, 3102, 3113, 3160, 3164
Zero-point energy: 93.1 kcal/mol
Entropy at 298.15 K (vibrations below 60 cm^-1 counted as 60): 410.8 J/(mol K)
Rotational constants (GHz): 2.739, 1.123, 0.976

O=[N+]([O-])[C@@H]1CCCN1CCO, C6H12N2O3:

Vibrational wavenumbers, cm⁻¹: 46, 52, 86, 129, 176, 199, 230, 304, 321, 345, 462, 478, 517, 577, 612, 653, 742, 847, 879, 887, 902, 926, 944, 975, 986, 1052, 1093, 1115, 1128, 1181, 1191, 1211, 1248, 1262, 1279, 1312, 1317, 1332, 1357, 1359, 1392, 1397, 1404, 1434, 1449, 1493, 1497, 1504, 1515, 1538, 1611, 2960, 2971, 2989, 3065, 3072, 3078, 3092, 3094, 3103, 3133, 3141, 3766
Zero-point energy: 122.1 kcal/mol
Entropy at 298.15 K (vibrations below 60 cm^-1 counted as 60): 429.1 J/(mol K)
Rotational constants (GHz): 1.382, 1.071, 0.744

CC(C)(C)C[C@@H](O)[C@H](O)Cc1ccccc1, C14H22O2:

Vibrational wavenumbers, cm⁻¹: 25, 29, 50, 67, 91, 113, 126, 185, 233, 247, 271, 292, 304, 314, 328, 336, 349, 363, 394, 406, 413, 422, 471, 486, 490, 562, 568, 622, 629, 715, 762, 772, 829, 863, 866, 878, 933, 938, 949, 954, 964, 990, 1003, 1008, 1018, 1024, 1048, 1051, 1069, 1082, 1107, 1114, 1139, 1170, 1176, 1199, 1219, 1231, 1237, 1263, 1291, 1296, 1304, 1333, 1348, 1352, 1362, 1381, 1385, 1399, 1402, 1427, 1433, 1457, 1473, 1484, 1486, 1488, 1494, 1496, 1511, 1516, 1527, 1532, 1631, 1653, 2988, 3006, 3016, 3019, 3022, 3029, 3047, 3067, 3090, 3094, 3095, 3102, 3107, 3112, 3152, 3168, 3175, 3188, 3196, 3208, 3792, 3817
Zero-point energy: 211.2 kcal/mol
Entropy at 298.15 K (vibrations below 60 cm^-1 counted as 60): 545.6 J/(mol K)
Rotational constants (GHz): 1.292, 0.210, 0.199

CP(C)c1nnnc(Br)c1OC(=O)c1cnncn1, C9H8BrN6O2P:

Vibrational wavenumbers, cm⁻¹: 20, 25, 42, 48, 57, 79, 104, 139, 147, 173, 185, 208, 213, 237, 251, 261, 276, 332, 342, 354, 401, 422, 477, 541, 554, 566, 629, 669, 688, 728, 737, 758, 793, 798, 816, 842, 880, 888, 896, 927, 947, 971, 983, 990, 1001, 1062, 1105, 1118, 1146, 1175, 1259, 1259, 1322, 1323, 1338, 1345, 1354, 1460, 1464, 1473, 1475, 1484, 1514, 1559, 1567, 1601, 1819, 3036, 3045, 3124, 3134, 3142, 3152, 3215, 3223
Zero-point energy: 111.1 kcal/mol
Entropy at 298.15 K (vibrations below 60 cm^-1 counted as 60): 588.6 J/(mol K)
Rotational constants (GHz): 0.337, 0.227, 0.150